Tautomers (computed, gas phase, 298.15 K, from a machine-learned potential, ±0.02 eV)

tautomer A: tautomer B, ΔH (A to B) (eV), ΔG (A to B) (eV), B at equilibrium (%)
- CCc1ccncc1O: CCC1C=CN=CC1=O, 1.003, 0.988, <1
- CCc1cnccc1OC(C)=O: C=C(O)Oc1ccncc1CC, 1.060, 1.082, <1
- CN(C)c1ccncc1O: CN(C)C1C=CN=CC1=O, 1.217, 1.187, <1
- CN(C)c1cnccc1C(N)=O: CN(C)c1cnccc1C(=N)O, 0.455, 0.460, <1